**Computed bonds broken and formed (isolated molecules, 298.15 K, bond dissociation enthalpies in kJ/mol, ±1.9 kJ/mol)**

C=CC(C)(O)C#N + bromine (BrBr) → CC(O)(Br)C#N + C=CBr; broken C-C in C=CC(C)(O)C#N 365.2, Br-Br in bromine (BrBr) 192.5; formed C-Br in CC(O)(Br)C#N 229.6, C-Br in C=CBr 333.9; ΔH 557.7 - 563.5 = -5.8 kJ/mol

NCN=CCO + hydrogen bromide (Br) → NCN=CCBr + water (O); broken C-O in NCN=CCO 355.9, Br-H in hydrogen bromide (Br) 364.7; formed C-Br in NCN=CCBr 246.9, O-H in water (O) 496.4; ΔH 720.6 - 743.3 = -22.7 kJ/mol